Effects of one substituent (computed, gas phase, 298.15 K, ±0.03 eV)

**Addition of methanol to the carbonyl group with CO**

substituent	molecule	product	reaction enthalpy (eV)
nitro	O=C(C[N+](=O)[O-])c1cccc(Br)c1	COC(O)(C[N+](=O)[O-])c1cccc(Br)c1	-0.600
methylsulfonyl	CS(=O)(=O)CC(=O)c1cccc(Br)c1	COC(O)(CS(C)(=O)=O)c1cccc(Br)c1	-0.556
methoxycarbonyl	COC(=O)CC(=O)c1cccc(Br)c1	COC(=O)CC(O)(OC)c1cccc(Br)c1	-0.548
mercapto	O=C(CS)c1cccc(Br)c1	COC(O)(CS)c1cccc(Br)c1	-0.533
fluoro	O=C(CF)c1cccc(Br)c1	COC(O)(CF)c1cccc(Br)c1	-0.531
amino	NCC(=O)c1cccc(Br)c1	COC(O)(CN)c1cccc(Br)c1	-0.531
dimethylamino	CN(C)CC(=O)c1cccc(Br)c1	COC(O)(CN(C)C)c1cccc(Br)c1	-0.518
chloro	O=C(CCl)c1cccc(Br)c1	COC(O)(CCl)c1cccc(Br)c1	-0.518
carbamoyl	NC(=O)CC(=O)c1cccc(Br)c1	COC(O)(CC(N)=O)c1cccc(Br)c1	-0.507
methoxy	COCC(=O)c1cccc(Br)c1	COCC(O)(OC)c1cccc(Br)c1	-0.506
bromo	O=C(CBr)c1cccc(Br)c1	COC(O)(CBr)c1cccc(Br)c1	-0.494
cyano	N#CCC(=O)c1cccc(Br)c1	COC(O)(CC#N)c1cccc(Br)c1	-0.490
aminomethyl	NCCC(=O)c1cccc(Br)c1	COC(O)(CCN)c1cccc(Br)c1	-0.487
acetoxy	CC(=O)OCC(=O)c1cccc(Br)c1	COC(O)(COC(C)=O)c1cccc(Br)c1	-0.481
methylthio	CSCC(=O)c1cccc(Br)c1	COC(O)(CSC)c1cccc(Br)c1	-0.466
carboxy	O=C(O)CC(=O)c1cccc(Br)c1	COC(O)(CC(=O)O)c1cccc(Br)c1	-0.462
ethynyl	C#CCC(=O)c1cccc(Br)c1	C#CCC(O)(OC)c1cccc(Br)c1	-0.456
vinyl	C=CCC(=O)c1cccc(Br)c1	C=CCC(O)(OC)c1cccc(Br)c1	-0.448
hydroxy	O=C(CO)c1cccc(Br)c1	COC(O)(CO)c1cccc(Br)c1	-0.433
phenyl	O=C(Cc1ccccc1)c1cccc(Br)c1	COC(O)(Cc1ccccc1)c1cccc(Br)c1	-0.424
trifluoromethyl	O=C(CC(F)(F)F)c1cccc(Br)c1	COC(O)(CC(F)(F)F)c1cccc(Br)c1	-0.418
cyclopropyl	O=C(CC1CC1)c1cccc(Br)c1	COC(O)(CC1CC1)c1cccc(Br)c1	-0.416
hydroxymethyl	O=C(CCO)c1cccc(Br)c1	COC(O)(CCO)c1cccc(Br)c1	-0.377
acetamido	CC(=O)NCC(=O)c1cccc(Br)c1	COC(O)(CNC(C)=O)c1cccc(Br)c1	-0.368
benzyl	O=C(CCc1ccccc1)c1cccc(Br)c1	COC(O)(CCc1ccccc1)c1cccc(Br)c1	-0.355
methyl	CCC(=O)c1cccc(Br)c1	CCC(O)(OC)c1cccc(Br)c1	-0.338
H	CC(=O)c1cccc(Br)c1	COC(C)(O)c1cccc(Br)c1	-0.333
ethyl	CCCC(=O)c1cccc(Br)c1	CCCC(O)(OC)c1cccc(Br)c1	-0.313
isopropyl	CC(C)CC(=O)c1cccc(Br)c1	COC(O)(CC(C)C)c1cccc(Br)c1	-0.262
tert-butyl	CC(C)(C)CC(=O)c1cccc(Br)c1	COC(O)(CC(C)(C)C)c1cccc(Br)c1	-0.231

**Bond dissociation enthalpy**

substituent	molecule	product	bond dissociation enthalpy (eV)
vinyl	C=CCNC(=O)NCC=C	[CH2]C=C + C=CCNC([NH])=O	3.284
ethynyl	C#CCNC(=O)NCC=C	C#C[CH2] + C=CCNC([NH])=O	3.341
phenyl	C=CCNC(=O)NCc1ccccc1	C=CCNC([NH])=O + [CH2]c1ccccc1	3.413
cyano	C=CCNC(=O)NCC#N	C=CCNC([NH])=O + [CH2]C#N	3.493
methylthio	C=CCNC(=O)NCSC	C=CCNC([NH])=O + [CH2]SC	3.651
formyl	C=CCNC(=O)NCC=O	C=CCNC([NH])=O + [CH2]C=O	3.668
mercapto	C=CCNC(=O)NCS	C=CCNC([NH])=O + [CH2]S	3.733
acetyl	C=CCNC(=O)NCC(C)=O	C=CCNC([NH])=O + [CH2]C(C)=O	3.741
carboxy	C=CCNC(=O)NCC(=O)O	C=CCNC([NH])=O + [CH2]C(=O)O	3.757
methoxycarbonyl	C=CCNC(=O)NCC(=O)OC	C=CCNC([NH])=O + [CH2]C(=O)OC	3.763
dimethylamino	C=CCNC(=O)NCN(C)C	C=CCNC([NH])=O + [CH2]N(C)C	3.778
amino	C=CCNC(=O)NCN	C=CCNC([NH])=O + [CH2]N	3.781
cyclopropyl	C=CCNC(=O)NCC1CC1	C=CCNC([NH])=O + [CH2]C1CC1	3.828
H	C=CCNC(=O)NC	C=CCNC([NH])=O + [CH3]	3.872
carbamoyl	C=CCNC(=O)NCC(N)=O	C=CCNC([NH])=O + [CH2]C(N)=O	3.887
acetamido	C=CCNC(=O)NCNC(C)=O	C=CCNC([NH])=O + [CH2]NC(C)=O	3.888
methyl	C=CCNC(=O)NCC	C=CCNC([NH])=O + [CH2]C	3.911
chloro	C=CCNC(=O)NCCl	C=CCNC([NH])=O + [CH2]Cl	3.922
ethyl	C=CCNC(=O)NCCC	C=CCNC([NH])=O + [CH2]CC	3.937
isopropyl	C=CCNC(=O)NCC(C)C	C=CCNC([NH])=O + [CH2]C(C)C	3.950
bromo	C=CCNC(=O)NCBr	C=CCNC([NH])=O + [CH2]Br	3.981
methoxy	C=CCNC(=O)NCOC	C=CCNC([NH])=O + [CH2]OC	3.981
tert-butyl	C=CCNC(=O)NCC(C)(C)C	C=CCNC([NH])=O + [CH2]C(C)(C)C	3.983
trifluoromethyl	C=CCNC(=O)NCC(F)(F)F	C=CCNC([NH])=O + [CH2]C(F)(F)F	3.992
benzyl	C=CCNC(=O)NCCc1ccccc1	C=CCNC([NH])=O + [CH2]Cc1ccccc1	4.027
aminomethyl	C=CCNC(=O)NCCN	C=CCNC([NH])=O + [CH2]CN	4.031
hydroxymethyl	C=CCNC(=O)NCCO	C=CCNC([NH])=O + [CH2]CO	4.035
nitro	C=CCNC(=O)NC[N+](=O)[O-]	C=CCNC([NH])=O + [CH2][N+](=O)[O-]	4.053
hydroxy	C=CCNC(=O)NCO	C=CCNC([NH])=O + [CH2]O	4.078
acetoxy	C=CCNC(=O)NCOC(C)=O	C=CCNC([NH])=O + [CH2]OC(C)=O	4.111
methylsulfonyl	C=CCNC(=O)NCS(C)(=O)=O	C=CCNC([NH])=O + [CH2]S(C)(=O)=O	4.136
fluoro	C=CCNC(=O)NCF	C=CCNC([NH])=O + [CH2]F	4.200